**Bonds broken and formed, calculated (gas phase, 298.15 K, bond dissociation enthalpies in kJ/mol, from a machine-learned potential, ±2 kJ/mol)**

CS(=O)(=O)c1cc(CO)no1 + S → OCS + CS(=O)(=O)c1ccno1; broken C-C in CS(=O)(=O)c1cc(CO)no1 441.0, S-H in S 380.5; formed C-S in OCS 304.6, C-H in CS(=O)(=O)c1ccno1 492.3; ΔH 821.5 - 796.9 = 24.6 kJ/mol

CS(=O)(=O)c1cc(Cc2ccccc2)on1 + S → SCc1ccccc1 + CS(=O)(=O)c1ccon1; broken C-C in CS(=O)(=O)c1cc(Cc2ccccc2)on1 424.4, S-H in S 380.5; formed C-S in SCc1ccccc1 260.7, C-H in CS(=O)(=O)c1ccon1 501.2; ΔH 804.9 - 761.9 = 43.0 kJ/mol